Electron affinities of radicals (calculated, gas phase, 298.15 K, from a machine-learned potential, ±2 kJ/mol)

{"radical": "[NH]C(=O)c1ccc(-c2ccccc2)cn1", "anion": "[NH-]C(=O)c1ccc(-c2ccccc2)cn1", "electron_affinity_kj_per_mol": 289}
{"radical": "[NH]C(=O)c1ccc(Br)cn1", "anion": "[NH-]C(=O)c1ccc(Br)cn1", "electron_affinity_kj_per_mol": 305}
{"radical": "[NH]C(=O)c1ccc(C(=O)O)cn1", "anion": "[NH-]C(=O)c1ccc(C(=O)O)cn1", "electron_affinity_kj_per_mol": 310}
{"radical": "NC(=O)c1ccc(C([O])=O)cn1", "anion": "NC(=O)c1ccc(C(=O)[O-])cn1", "electron_affinity_kj_per_mol": 394}
{"radical": "[NH]C(=O)c1ccc(C(F)(F)F)cn1", "anion": "[NH-]C(=O)c1ccc(C(F)(F)F)cn1", "electron_affinity_kj_per_mol": 318}
{"radical": "[NH]C(=O)c1ccc(C(N)=O)nc1", "anion": "[NH-]C(=O)c1ccc(C(N)=O)nc1", "electron_affinity_kj_per_mol": 337}
{"radical": "[NH]C(=O)c1ccc(C(N)=O)cn1", "anion": "[NH-]C(=O)c1ccc(C(N)=O)cn1", "electron_affinity_kj_per_mol": 306}